## Reaction enthalpies from bond strengths (computed, isolated molecules, 298.15 K, bond dissociation enthalpies in kJ/mol, ±2 kJ/mol)

CN(C)CCC(Cl)OC(F)(F)F + O -> OC(Cl)OC(F)(F)F + CCN(C)C: ΔH 43 kJ/mol
  broken: C-C in CN(C)CCC(Cl)OC(F)(F)F 390, O-H in O 496
  formed: C-O in OC(Cl)OC(F)(F)F 420, C-H in CCN(C)C 423